Electron affinities of radicals, calculated (isolated molecules, 298.15 K, ±0.5 kcal/mol)

radical: anion; electron affinity (kcal/mol)
C=C(C)CC=N[O]: C=C(C)CC=N[O-]; 37.9
C#CCCC(C)=N[O]: C#CCCC(C)=N[O-]; 37.9
C=C(C)C(C)=N[O]: C=C(C)C(C)=N[O-]; 40.5
C=CC(C)=N[O]: C=CC(C)=N[O-]; 41.6
C=C(C)C(CC1CCC1)=N[O]: C=C(C)C(CC1CCC1)=N[O-]; 42.4
[CH2]C(=O)C(CC(=C)C)=NO: C=C(C)CC(=NO)C([CH2-])=O; 49.9
C=C(C)C([CH]C#N)=NO: C=C(C)C([CH-]C#N)=NO; 52.5
C=CCC(=N[O])C(F)(F)F: C=CCC(=N[O-])C(F)(F)F; 54.2
C=C(C)CC(=N[O])C(F)(F)F: C=C(C)CC(=N[O-])C(F)(F)F; 54.8
C=C(C)CC(=N[O])C(N)=O: C=C(C)CC(=N[O-])C(N)=O; 55.4
C=C(C)C(CC#N)=N[O]: C=C(C)C(CC#N)=N[O-]; 55.9
C=C(C)CC(=N[O])C(C)=O: C=C(C)CC(=N[O-])C(C)=O; 56.0
C=CC(Cc1ccc(C#N)cc1)=N[O]: C=CC(Cc1ccc(C#N)cc1)=N[O-]; 56.5
C#CCCC(=N[O])c1ccc([N+](=O)[O-])cc1: C#CCCC(=N[O-])c1ccc([N+](=O)[O-])cc1; 62.3
[C]#CCCC(C)=NO: [C-]#CCCC(C)=NO; 70.6
C=C(C)CC(=NO)C([NH])=O: C=C(C)CC(=NO)C([NH-])=O; 72.2
[C]#CCCC(=NO)c1ccc([N+](=O)[O-])cc1: [C-]#CCCC(=NO)c1ccc([N+](=O)[O-])cc1; 79.3